# Computed tautomeric equilibria (gas phase, 298.15 K, machine-learned potential, ±0.6 kcal/mol)

tautomer A,tautomer B,ΔH (A to B) (kcal/mol),ΔG (A to B) (kcal/mol)
COc1ccc(C=C(O)N=[N+]=[N-])cc1,COc1ccc(CC(=O)N=[N+]=[N-])cc1,-16.4,-16.6